Reaction energies, computed (gas phase, 298.15 K, from a machine-learned potential, ±3 kJ/mol)

| reaction | ΔH (kJ/mol) | ΔG (kJ/mol) |
| --- | --- | --- |
| NC(Cl)C(=O)OCc1ccccc1 + ClCl = NC(Cl)C(=O)OC(Cl)c1ccccc1 + Cl | -118.4 | -116.8 |
| NC(Cl)C(=O)OCc1ccccc1 + ClCl = NC(Cl)(Cl)C(=O)OCc1ccccc1 + Cl | -100.3 | -96.4 |
| NC(Cl)C(=O)OCc1ccccc1 + C = CC(N)Cl + O=COCc1ccccc1 | 19.0 | 8.4 |
| NC(Cl)C(=O)OCc1ccccc1 + C = COC(=O)C(N)Cl + Cc1ccccc1 | 17.5 | 2.1 |
| NC(F)C(=O)OCBr + N = NCOC(=O)C(N)F + Br | -15.1 | -13.1 |
| NC(F)C(=O)OCBr + C = CC(=O)OCBr + NCF | 6.1 | -6.3 |
| NC(F)C(=O)OCBr + ClCl = NC(F)(Cl)C(=O)OCBr + Cl | -116.8 | -112.4 |
| NC(F)C(=O)OCBr + Cl = NC(F)C(=O)OCCl + Br | 6.9 | 6.8 |